Calculated conformers (gas phase, atoms numbered as in the SMILES, hydrogens last, ±0.004 eV):

C#CC/C=C(/C(=O)OC)C1CC1:

conformer  shape                                                                        ΔE (eV)
1          C2-C3-C4-C5 111°; C4-C5-C6-O7 12°; C5-C6-O8-C9 179°; C4-C5-C10-C11 -45°      0.000
2          C2-C3-C4-C5 113°; C4-C5-C6-O7 -170°; C5-C6-O8-C9 -179°; C4-C5-C10-C11 -48°   0.001
3          C2-C3-C4-C5 -132°; C4-C5-C6-O7 -165°; C5-C6-O8-C9 -177°; C4-C5-C10-C11 -50°  0.020
4          C2-C3-C4-C5 -132°; C4-C5-C6-O7 14°; C5-C6-O8-C9 178°; C4-C5-C10-C11 -119°    0.022

C#CC/C=C(\C1CCC1)C1CC1:

conformer  shape                                                     ΔE (eV)
1          C2-C3-C4-C5 -131°; C4-C5-C6-C7 -108°; C4-C5-C10-C11 -94°  0.000
2          C2-C3-C4-C5 115°; C4-C5-C6-C7 -80°; C4-C5-C10-C11 22°     0.007
3          C2-C3-C4-C5 120°; C4-C5-C6-C7 93°; C4-C5-C10-C11 -25°     0.009
4          C2-C3-C4-C5 112°; C4-C5-C6-C7 94°; C4-C5-C10-C11 -26°     0.009
5          C2-C3-C4-C5 -125°; C4-C5-C6-C7 -85°; C4-C5-C10-C11 24°    0.010

C#CC/C=C(/C=C)C1CC1:

conformer  shape                                                  ΔE (eV)
1          C2-C3-C4-C5 -111°; C4-C5-C6-C7 176°; C4-C5-C8-C9 46°   0.000
2          C2-C3-C4-C5 135°; C4-C5-C6-C7 175°; C4-C5-C8-C9 118°   0.023
3          C2-C3-C4-C5 113°; C4-C5-C6-C7 -37°; C4-C5-C8-C9 -116°  0.112
4          C2-C3-C4-C5 117°; C4-C5-C6-C7 39°; C4-C5-C8-C9 -133°   0.123
5          C2-C3-C4-C5 123°; C4-C5-C6-C7 -39°; C4-C5-C8-C9 68°    0.139